Geometry of COC(=O)[C@@]12CCN(C)[C@H]1[C@H](O)CCN2, C10H18N2O3 (computed, isolated molecules, Å, at the energy minimum)

Rotational constants (GHz): 0.794, 0.593, 0.464

33
C10H18N2O3
H 2.795 -0.253 -3.617
O -0.517 0.023 -2.118
C -1.819 -1.905 -0.292
C 1.941 0.656 1.021
C -1.774 0.543 0.479
H 2.190 0.759 2.085
C 0.422 -0.345 -1.454
H 1.292 3.197 1.379
O 1.656 -0.473 -1.971
C 0.335 -0.811 0.008
H 0.033 -2.794 -0.386
H -2.315 -2.855 -0.095
H 2.493 -1.242 0.038
H -0.465 3.001 1.274
H 2.743 1.110 0.441
H 0.431 2.261 2.615
H -1.917 -1.686 -1.359
C 1.760 -0.082 -3.344
C 1.712 -0.830 0.668
H -0.351 -0.117 1.889
C -0.328 0.281 0.853
H -2.443 1.050 2.234
H -2.545 -1.124 1.562
H 1.628 -1.435 1.569
N 0.664 1.332 0.721
C -2.498 -0.805 0.515
H 1.500 0.968 -3.454
C 0.464 2.509 1.542
H 1.094 -0.679 -3.961
N -0.418 -2.047 0.128
H -1.838 0.998 -0.505
O -2.406 1.460 1.366
H -3.521 -0.667 0.167